**Enthalpies of isomers (calculated, isolated molecules, 298.15 K, ±2 kJ/mol)**

C6H10ClN:

| isomer | relative enthalpy (kJ/mol) |
| --- | --- |
| CC(C)[C@@H](Cl)CC#N | 0.0 |
| C=CC/C=N/CCCl | 114.4 |
| N/C=C(/CCl)C1CC1 | 120.8 |
| CN(C)/C=C/C=C\Cl | 126.7 |
| ClC/C=N/CC1CC1 | 147.3 |
| C=CC[C@@H]1N[C@H]1CCl | 160.7 |
| C=C[C@@H]1CCN(Cl)C1 | 175.9 |
| ClC[C@@H]1C[N@@]1C1CC1 | 210.3 |

C9H6FN:

| isomer | relative enthalpy (kJ/mol) |
| --- | --- |
| Fc1ccc2ccccc2n1 | 0.0 |
| Fc1ccc2cccnc2c1 | 25.7 |
| N#C/C=C/c1ccc(F)cc1 | 105.1 |
| N#Cc1ccc(/C=C\F)cc1 | 112.2 |

C11H10N2O3:

| isomer | relative enthalpy (kJ/mol) |
| --- | --- |
| COC(=O)C/C(=N\O)c1ccc(C#N)cc1 | 0.0 |
| NC(=O)[C@@H]1C=C(c2ccc([N+](=O)[O-])cc2)C1 | 174.1 |
| NC(=O)[C@H]1[C@@H]2[C@@H](c3ccc([N+](=O)[O-])cc3)[C@H]12 | 249.5 |
| CC(=O)N[C@@H]1C=C1c1ccc([N+](=O)[O-])cc1 | 273.8 |